# Bond lengths and angles, calculated (isolated molecules, atoms numbered as in the SMILES, hydrogens last)

## CC(=O)N(C#Cc1ccccn1)c1ccccn1

| bond | length (Å) |
| --- | --- |
| C1-C2 | 1.502 |
| C2=O3 | 1.208 |
| C2-N4 | 1.410 |
| N4-C5 | 1.353 |
| C5#C6 | 1.206 |
| C6-C7 | 1.430 |
| C7:C8 | 1.399 |
| C8:C9 | 1.385 |
| C9:C10 | 1.389 |
| C10:C11 | 1.389 |
| C11:N12 | 1.334 |
| N4-C13 | 1.430 |
| C13:C14 | 1.395 |
| C14:C15 | 1.385 |
| C15:C16 | 1.390 |
| C16:C17 | 1.385 |
| C17:N18 | 1.335 |
| N12:C7 | 1.342 |
| N18:C13 | 1.325 |

| angle | value (degrees) |
| --- | --- |
| C1-C2-O3 | 123.5 |
| C1-C2-N4 | 115.1 |
| O3-C2-N4 | 121.3 |
| C2-N4-C5 | 119.2 |
| C2-N4-C13 | 123.1 |
| C5-N4-C13 | 117.4 |
| N4-C5-C6 | 176.8 |
| C5-C6-C7 | 177.8 |
| C6-C7-C8 | 119.7 |
| C6-C7-N12 | 117.1 |
| C8-C7-N12 | 123.2 |
| C7-C8-C9 | 118.6 |
| C8-C9-C10 | 118.8 |
| C9-C10-C11 | 118.3 |

## CC(=O)N(C#N)[C@@H]1C[C@@](Cc2ccccc2)(C(N)=O)N[C@](O)(S)N1

| bond | length (Å) |
| --- | --- |
| C1-C2 | 1.500 |
| C2=O3 | 1.203 |
| C2-N4 | 1.413 |
| N4-C5 | 1.341 |
| C5#N6 | 1.161 |
| N4-C7 | 1.460 |
| C7-C8 | 1.516 |
| C8-C9 | 1.531 |
| C9-C10 | 1.545 |
| C10-C11 | 1.504 |
| C11:C12 | 1.395 |
| C12:C13 | 1.391 |
| C13:C14 | 1.390 |
| C14:C15 | 1.391 |
| C15:C16 | 1.389 |
| C9-C17 | 1.541 |
| C17-N18 | 1.360 |
| C17=O19 | 1.214 |
| C9-N20 | 1.474 |
| N20-C21 | 1.452 |
| C21-O22 | 1.392 |
| C21-S23 | 1.831 |
| C21-N24 | 1.455 |
| N24-C7 | 1.465 |
| C16:C11 | 1.395 |

| angle | value (degrees) |
| --- | --- |
| C1-C2-O3 | 125.0 |
| C1-C2-N4 | 115.2 |
| O3-C2-N4 | 119.9 |
| C2-N4-C5 | 120.7 |
| C2-N4-C7 | 119.5 |
| C5-N4-C7 | 118.5 |
| N4-C5-N6 | 178.4 |
| N4-C7-C8 | 111.9 |
| N4-C7-N24 | 108.5 |
| C8-C7-N24 | 112.1 |
| C7-C8-C9 | 109.9 |
| C8-C9-C10 | 110.3 |
| C8-C9-C17 | 109.6 |
| C8-C9-N20 | 112.8 |

## CC(=O)N(C#N)[C@@H]1C[C@](Cc2ccccc2)(C(N)=O)N[C@](O)(S)N1

| bond | length (Å) |
| --- | --- |
| C1-C2 | 1.501 |
| C2=O3 | 1.209 |
| C2-N4 | 1.400 |
| N4-C5 | 1.339 |
| C5#N6 | 1.161 |
| N4-C7 | 1.492 |
| C7-C8 | 1.519 |
| C8-C9 | 1.533 |
| C9-C10 | 1.545 |
| C10-C11 | 1.505 |
| C11:C12 | 1.396 |
| C12:C13 | 1.392 |
| C13:C14 | 1.389 |
| C14:C15 | 1.392 |
| C15:C16 | 1.389 |
| C9-C17 | 1.540 |
| C17-N18 | 1.344 |
| C17=O19 | 1.220 |
| C9-N20 | 1.468 |
| N20-C21 | 1.453 |
| C21-O22 | 1.399 |
| C21-S23 | 1.836 |
| C21-N24 | 1.443 |
| N24-C7 | 1.434 |
| C16:C11 | 1.398 |

| angle | value (degrees) |
| --- | --- |
| C1-C2-O3 | 124.7 |
| C1-C2-N4 | 115.8 |
| O3-C2-N4 | 119.5 |
| C2-N4-C5 | 121.4 |
| C2-N4-C7 | 119.5 |
| C5-N4-C7 | 119.2 |
| N4-C5-N6 | 179.7 |
| N4-C7-C8 | 109.8 |
| N4-C7-N24 | 109.6 |
| C8-C7-N24 | 112.0 |
| C7-C8-C9 | 111.2 |
| C8-C9-C10 | 110.1 |
| C8-C9-C17 | 105.8 |
| C8-C9-N20 | 110.1 |

## CC(=O)N(C#N)c1cncnc1

| bond | length (Å) |
| --- | --- |
| C1-C2 | 1.499 |
| C2=O3 | 1.201 |
| C2-N4 | 1.421 |
| N4-C5 | 1.345 |
| C5#N6 | 1.160 |
| N4-C7 | 1.428 |
| C7:C8 | 1.387 |
| C8:N9 | 1.332 |
| N9:C10 | 1.332 |
| C10:N11 | 1.333 |
| N11:C12 | 1.331 |
| C12:C7 | 1.390 |

| angle | value (degrees) |
| --- | --- |
| C1-C2-O3 | 125.2 |
| C1-C2-N4 | 114.9 |
| O3-C2-N4 | 119.9 |
| C2-N4-C5 | 119.7 |
| C2-N4-C7 | 122.0 |
| C5-N4-C7 | 117.8 |
| N4-C5-N6 | 179.8 |
| N4-C7-C8 | 120.3 |
| N4-C7-C12 | 122.0 |
| C8-C7-C12 | 117.6 |
| C7-C8-N9 | 121.7 |
| C8-N9-C10 | 116.0 |
| N9-C10-N11 | 127.0 |
| C10-N11-C12 | 116.6 |